## Bond strengths of C=CCC1COC(=O)C1C1CCC1 (computed, gas phase, 298.15 K, ±0.6 kcal/mol)

bond	radicals formed	bond dissociation enthalpy (kcal/mol)
C-H	[CH]=CCC1COC(=O)C1C1CCC1 + [H] (hydrogen atom)	111.7
C-H	C=[C]CC1COC(=O)C1C1CCC1 + [H] (hydrogen atom)	108.0
C-H	C=CCC1COC(=O)C1C1[CH]CC1 + [H] (hydrogen atom)	100.6
C-C	[CH]=C (vinyl radical) + [CH2]C1COC(=O)C1C1CCC1	100.4
C-H	C=CCC1COC(=O)C1C1C[CH]C1 + [H] (hydrogen atom)	100.4
C-H	C=CCC1[CH]OC(=O)C1C1CCC1 + [H] (hydrogen atom)	98.3
C-H	C=CCC1COC(=O)C1[C]1CCC1 + [H] (hydrogen atom)	97.8
C-H	C=CC[C]1COC(=O)C1C1CCC1 + [H] (hydrogen atom)	97.5
C-H	C=CCC1COC(=O)[C]1C1CCC1 + [H] (hydrogen atom)	91.3
C-C	C=CCC1[CH]C(=O)OC1 + [CH]1CCC1	86.8
C-H	C=C[CH]C1COC(=O)C1C1CCC1 + [H] (hydrogen atom)	85.1
C-C	[CH2]C=C (allyl radical) + O=C1OC[CH]C1C1CCC1	74.6